**Acidities (calculated, isolated molecules, 298.15 K, ±0.5 kcal/mol)**

N#CC1CCC(=O)O1:

ion formed: atom | deprotonation enthalpy (kcal/mol)
- N#CC1C[CH-]C(=O)O1: C | 355.1
- N#C[C-]1CCC(=O)O1: C | 361.5

NC1CC(Br)C(=O)O1:

- NC1C[C-](Br)C(=O)O1: C | 357.4

NC1CC(Br)OC1=O:

- N[C-]1CC(Br)OC1=O: C | 355.8
- [NH-]C1CC(Br)OC1=O: N | 372.0

NC1CC(C=O)C(=O)O1:

- NC1C[C-](C=O)C(=O)O1: C | 334.7

NC1CC(C=O)OC1=O:

- NC1C[C-](C=O)OC1=O: C | 352.1
- N[C-]1CC(C=O)OC1=O: C | 359.7

NC1CC(CO)C(=O)O1:

- NC1CC(C[O-])C(=O)O1: O | 356.3
- NC1C[C-](CO)C(=O)O1: C | 360.8

NC1CC(Cl)OC1=O:

- N[C-]1CC(Cl)OC1=O: C | 358.3
- [NH-]C1CC(Cl)OC1=O: N | 372.7

NC1CC(F)C(=O)O1:

- NC1C[C-](F)C(=O)O1: C | 366.3

NC1CC(F)OC1=O:

- N[C-]1CC(F)OC1=O: C | 361.3
- [NH-]C1CC(F)OC1=O: N | 374.6

NC1CC(N)C(=O)O1:

- N[C-]1CC(N)OC1=O: C | 367.2
- [NH-]C1CC(N)OC1=O: N | 373.7

NC1CC(O)C(=O)O1:

- NC1CC([O-])C(=O)O1: O | 356.4
- NC1C[C-](O)C(=O)O1: C | 369.2

NC1CC(S)C(=O)O1:

- NC1CC([S-])C(=O)O1: S | 339.4
- NC1C[C-](S)C(=O)O1: C | 355.6